Reaction thermochemistry, calculated (isolated molecules, 298.15 K, ±2 kJ/mol):

{"reaction": "C#CCBr + Cl = C#CCCl + Br", "delta_h_kj_per_mol": 11.6, "gibbs_energy_of_reaction_kj_per_mol": 11.5}
{"reaction": "C#CCC#CC(F)(F)F + ClCl = C#CC(Cl)C#CC(F)(F)F + Cl", "delta_h_kj_per_mol": -89.2, "gibbs_energy_of_reaction_kj_per_mol": -86.7}
{"reaction": "C#CCC#CCC#C + C = C#C + C#CCC#CCC", "delta_h_kj_per_mol": 15.2, "gibbs_energy_of_reaction_kj_per_mol": 12.8}
{"reaction": "C#CCC#CCC(C)=O + C = C#CCC#CCC=O + CC", "delta_h_kj_per_mol": 44.3, "gibbs_energy_of_reaction_kj_per_mol": 39.6}